## Computed bonds broken and formed (isolated molecules, 298.15 K, bond dissociation enthalpies in kJ/mol, ±2 kJ/mol)

CCCC=COC(C)=O + Br (hydrogen bromide) → CC(=O)OC=CCCCBr + [H][H] (hydrogen): ΔH 54.1 kJ/mol
  broken: C-H in CCCC=COC(C)=O 424.2, Br-H in Br (hydrogen bromide) 364.7
  formed: C-Br in CC(=O)OC=CCCCBr 299.4, H-H in [H][H] (hydrogen) 435.4